**Reaction enthalpies from bond strengths, calculated (gas phase, 298.15 K, bond dissociation enthalpies in kJ/mol, from a machine-learned potential, ±2 kJ/mol)**

O=C1CCC(C(=O)O)N1 + ClCl -> O=C1CCC(Cl)(C(=O)O)N1 + Cl
Broken: C-H in O=C1CCC(C(=O)O)N1 337.4, Cl-Cl in ClCl 242.0
Formed: C-Cl in O=C1CCC(Cl)(C(=O)O)N1 276.2, H-Cl in Cl 431.1
ΔH = 579.4 - 707.3 = -127.9 kJ/mol

O=C1CCC(CCl)N1 + F -> O=C1CCC(CF)N1 + Cl
Broken: C-Cl in O=C1CCC(CCl)N1 356.0, F-H in F 570.3
Formed: C-F in O=C1CCC(CF)N1 472.4, Cl-H in Cl 431.1
ΔH = 926.3 - 903.5 = 22.8 kJ/mol